**Reaction thermochemistry (computed, isolated molecules, 298.15 K, ±0.7 kcal/mol)**

reaction	heat of reaction (kcal/mol)	Gibbs energy of reaction (kcal/mol)
CCC=NCC(=O)O + methylamine, CN ⇌ CCC=NCC(=O)NC + water, O	-9.7	-9.3
CCC=NCC(=O)O + methane, C ⇌ ethane, CC + CC=NCC(=O)O	2.2	1.3
CCC=NCC(=O)O + chlorine, ClCl ⇌ O=C(O)CN=CCCCl + hydrogen chloride, Cl	-27.4	-26.7
CCC=NCC(=O)O + methanol, CO ⇌ CCC=NCC(=O)OC + water, O	-4.0	-3.0
CCC=NCC(=O)O ⇌ CCC=NC + carbon dioxide, O=C=O	-7.0	-17.7
CCC=NCC(=O)O + hydrogen, [H][H] ⇌ CCCNCC(=O)O	-21.1	-12.2
CCC=NCC(=O)O + chlorine, ClCl ⇌ CC(Cl)C=NCC(=O)O + hydrogen chloride, Cl	-28.8	-28.5
[SiH3][SiH2]CS + chlorine, ClCl ⇌ [SiH3][SiH2]C(S)Cl + hydrogen chloride, Cl	-26.6	-25.9
NS(=O)(=O)CCF + chlorine, ClCl ⇌ NS(=O)(=O)C(Cl)CF + hydrogen chloride, Cl	-23.6	-23.3
NS(=O)(=O)CCF + methane, C ⇌ CCS(N)(=O)=O + fluoromethane, CF	3.7	2.1
NS(=O)(=O)CCF + methane, C ⇌ CCF + CS(N)(=O)=O	0.9	-1.5
NS(=O)(=O)CCF + chlorine, ClCl ⇌ NS(=O)(=O)CC(F)Cl + hydrogen chloride, Cl	-28.4	-28.0
CC(=O)OC1CC(C(=O)O)OC1=O + water, O ⇌ acetic acid, CC(=O)O + O=C1OC(C(=O)O)CC1O	0.6	-0.7
CC(=O)OC1CC(C(=O)O)OC1=O ⇌ CC(=O)OC1CCOC1=O + carbon dioxide, O=C=O	-8.3	-19.0
CC(=O)OC1CC(C(=O)O)OC1=O + methane, C ⇌ CC(=O)OC1CC(C)OC1=O + formic acid, O=CO	3.1	1.1
CC(=O)OC1CC(C(=O)O)OC1=O + methylamine, CN ⇌ CNC(=O)C1CC(OC(C)=O)C(=O)O1 + water, O	-11.8	-10.1
CC(=O)OC1CC(C(=O)O)OC1=O + methanol, CO ⇌ COC(=O)C1CC(OC(C)=O)C(=O)O1 + water, O	-5.7	-4.4
CC(=O)OC1CC(C(=O)O)OC1=O + chlorine, ClCl ⇌ CC(=O)OC1(Cl)CC(C(=O)O)OC1=O + hydrogen chloride, Cl	-25.6	-24.2
CC(=O)OC1CC(C(=O)O)OC1=O + chlorine, ClCl ⇌ CC(=O)OC1C(=O)OC(C(=O)O)C1Cl + hydrogen chloride, Cl	-26.4	-25.5
COCC=NCC(C)C + methane, C ⇌ ethane, CC + CCCN=CCOC	4.5	3.2
COCC=NCC(C)C + methane, C ⇌ propane, CCC + CCN=CCOC	4.5	2.5
COCC=NCC(C)C + chlorine, ClCl ⇌ COCC=NC(Cl)C(C)C + hydrogen chloride, Cl	-31.1	-30.4
COCC=NCC(C)C + chlorine, ClCl ⇌ COC(Cl)C=NCC(C)C + hydrogen chloride, Cl	-33.9	-33.2
COCC=NCC(C)C + hydrogen, [H][H] ⇌ COCCNCC(C)C	-21.3	-12.3
CS(=O)(=O)CC=CCS(C)(=O)=O + water, O ⇌ CS(=O)(=O)CCC(O)CS(C)(=O)=O	-10.6	0.8
CS(=O)(=O)CC=CCS(C)(=O)=O + hydrogen bromide, Br ⇌ CS(=O)(=O)CCC(Br)CS(C)(=O)=O	-15.7	-4.7
CS(=O)(=O)CC=CCS(C)(=O)=O + chlorine, ClCl ⇌ CS(=O)(=O)CC=CC(Cl)S(C)(=O)=O + hydrogen chloride, Cl	-24.6	-24.3
CS(=O)(=O)CC=CCS(C)(=O)=O + methane, C ⇌ CC=CCS(C)(=O)=O + dimethyl sulfone, CS(C)(=O)=O	4.8	1.1
CS(=O)(=O)CC=CCS(C)(=O)=O + chlorine, ClCl ⇌ CS(=O)(=O)CC=CCS(=O)(=O)CCl + hydrogen chloride, Cl	-22.2	-22.2
CS(=O)(=O)CC=CCS(C)(=O)=O + 1,3-butadiene, C=CC=C ⇌ CS(=O)(=O)CC1CC=CCC1CS(C)(=O)=O	-37.7	-22.5
CS(=O)(=O)CC=CCS(C)(=O)=O + hydrogen chloride, Cl ⇌ CS(=O)(=O)CCC(Cl)CS(C)(=O)=O	-11.4	-0.7
CS(=O)(=O)CC=CCS(C)(=O)=O + methane, C ⇌ C=CCS(C)(=O)=O + CCS(C)(=O)=O	7.2	3.2
O=C(CF)OCS + methane, C ⇌ CCF + O=COCS	3.7	2.1
O=C(CF)OCS + chlorine, ClCl ⇌ O=C(CF)OC(S)Cl + hydrogen chloride, Cl	-24.8	-24.3
O=C(CF)OCS + water, O ⇌ O=C(O)CF + OCS	3.2	1.7
O=C(CF)OCS + chlorine, ClCl ⇌ O=C(OCS)C(F)Cl + hydrogen chloride, Cl	-26.5	-25.8
O=C(CF)OCS + methane, C ⇌ CC(=O)OCS + fluoromethane, CF	-0.2	-1.7
COCC=CC(O)S(C)=O + 1,3-butadiene, C=CC=C ⇌ COCC1CC=CCC1C(O)S(C)=O	-40.9	-25.3
COCC=CC(O)S(C)=O + water, O ⇌ COCC(O)CC(O)S(C)=O	-13.8	-2.1
COCC=CC(O)S(C)=O + hydrogen, [H][H] ⇌ COCCCC(O)S(C)=O	-30.2	-20.8
COCC=CC(O)S(C)=O ⇌ COCC=CC(=O)S(C)=O + hydrogen, [H][H]	18.4	9.3
COCC=CC(O)S(C)=O + methane, C ⇌ C=CC(O)S(C)=O + CCOC	3.7	1.9
COCC=CC(O)S(C)=O + bromine, BrBr ⇌ COCC(Br)C(Br)C(O)S(C)=O	-25.4	-13.6
COCC=CC(O)S(C)=O + hydrogen bromide, Br ⇌ COCCC(Br)C(O)S(C)=O	-17.5	-5.7
COCC=CC(O)S(C)=O + chlorine, ClCl ⇌ COC(Cl)C=CC(O)S(C)=O + hydrogen chloride, Cl	-33.2	-32.3
CS(=O)(=O)OCN + chlorine, ClCl ⇌ NCOS(=O)(=O)CCl + hydrogen chloride, Cl	-23.5	-22.2
CS(=O)(=O)OCN + chlorine, ClCl ⇌ CS(=O)(=O)OC(N)Cl + hydrogen chloride, Cl	-29.2	-27.7
CS(=O)(=O)OCN + water, O ⇌ CS(=O)(=O)O + NCO	4.5	3.6
CS(=O)(=O)OCN + ammonia, N ⇌ NCN + CS(=O)(=O)O	3.6	3.3
C#CCc1cccc(C=[N+]=[N-])c1 + nitric acid, O[N+](=O)[O-] ⇌ C#CCc1cccc(C=[N+]=[N-])c1[N+](=O)[O-] + water, O	-26.5	-24.5
C#CCc1cccc(C=[N+]=[N-])c1 + water, O ⇌ C#CCc1cccc(CO)c1 + nitrogen, N#N	-51.8	-51.4
C#CCc1cccc(C=[N+]=[N-])c1 + methane, C ⇌ C#CCc1cccc(C)c1 + diazomethane, C=[N+]=[N-]	7.3	5.1
C#CCc1cccc(C=[N+]=[N-])c1 + methane, C ⇌ acetylene, C#C + CCc1cccc(C=[N+]=[N-])c1	5.5	5.4
C#CCc1cccc(C=[N+]=[N-])c1 + hydrogen, [H][H] ⇌ C=CCc1cccc(C=[N+]=[N-])c1	-41.4	-32.4
C#CCc1cccc(C=[N+]=[N-])c1 + chlorine, ClCl ⇌ C#CCc1ccc(Cl)c(C=[N+]=[N-])c1 + hydrogen chloride, Cl	-26.7	-26.0
C#CCc1cccc(C=[N+]=[N-])c1 + nitric acid, O[N+](=O)[O-] ⇌ C#CCc1ccc([N+](=O)[O-])c(C=[N+]=[N-])c1 + water, O	-25.2	-23.5
C#CCc1cccc(C=[N+]=[N-])c1 + chlorine, ClCl ⇌ C#CC(Cl)c1cccc(C=[N+]=[N-])c1 + hydrogen chloride, Cl	-26.3	-25.6
C=CCCC(=O)OC(C=C)CC#N + water, O ⇌ C=CCCC(=O)OC(CC#N)C(C)O	-13.0	-1.1
C=CCCC(=O)OC(C=C)CC#N + hydrogen, [H][H] ⇌ C=CCCC(=O)OC(CC)CC#N	-32.6	-24.2
C=CCCC(=O)OC(C=C)CC#N + methane, C ⇌ C=CCCC(=O)OCC=C + CCC#N	5.7	2.5
C=CCCC(=O)OC(C=C)CC#N + bromine, BrBr ⇌ C=CCCC(=O)OC(CC#N)C(Br)CBr	-27.9	-16.4
C=CCCC(=O)OC(C=C)CC#N + water, O ⇌ C=CCCC(=O)OC(C=C)CC(N)=O	-17.4	-6.4
C=CCCC(=O)OC(C=C)CC#N + hydrogen chloride, Cl ⇌ C=CCCC(=O)OC(CC#N)CCCl	-15.8	-4.6
C=CCCC(=O)OC(C=C)CC#N + hydrogen, [H][H] ⇌ C=CC(CC#N)OC(=O)CCCC	-29.8	-21.8
C=CCCC(=O)OC(C=C)CC#N + hydrogen bromide, Br ⇌ C=CCCC(=O)OC(CC#N)C(C)Br	-19.8	-8.6